## Reaction enthalpies from bond strengths, computed (isolated molecules, 298.15 K, bond dissociation enthalpies in kJ/mol, ±3 kJ/mol)

NC(=O)c1ccccc1-c1ccccc1 + water, O -> O=C(O)c1ccccc1-c1ccccc1 + ammonia, N
Broken: C-N in NC(=O)c1ccccc1-c1ccccc1 408, O-H in water, O 496
Formed: C-O in O=C(O)c1ccccc1-c1ccccc1 445, N-H in ammonia, N 449
ΔH = 904 - 894 = 10 kJ/mol